Calculated proton affinities (isolated molecules, 298.15 K, ±0.5 kcal/mol):

**CC(=O)N(C)CC1CC1**

| ion formed | atom | proton affinity (kcal/mol) |
| --- | --- | --- |
| CC(=[OH+])N(C)CC1CC1 | O | 220.5 |

**C=CCOCSC**

| ion formed | atom | proton affinity (kcal/mol) |
| --- | --- | --- |
| C=CCOC[SH+]C | S | 199.9 |
| C=CC[OH+]CSC | O | 195.6 |

**OB(O)C1C=CCOO1**

| ion formed | atom | proton affinity (kcal/mol) |
| --- | --- | --- |
| OB(O)C1C=CC[OH+]O1 | O | 190.3 |
| OB(O)C1C=CCO[OH+]1 | O | 188.7 |
| OB([OH2+])C1C=CCOO1 | O | 180.4 |

**C[Si](C)(C)CPC=O**

| ion formed | atom | proton affinity (kcal/mol) |
| --- | --- | --- |
| C[Si](C)(C)C[PH2+]C=O | P | 207.0 |
| C[Si](C)(C)CPC=[OH+] | O | 200.4 |

**COCC1C=COC1**

| ion formed | atom | proton affinity (kcal/mol) |
| --- | --- | --- |
| C[OH+]CC1C=COC1 | O | 200.0 |
| COCC1C=C[OH+]C1 | O | 198.9 |